Reaction thermochemistry (calculated, isolated molecules, 298.15 K, machine-learned potential, ±0.6 kcal/mol)

reaction	type	ΔH (kcal/mol)	Gibbs energy of reaction (kcal/mol)
C=CC1CC1(Cl)N(C)C + Cl ⇌ C=CC1CC1N(C)C + ClCl	reverse of the chlorination of a saturated carbon	33.1	32.3
C=CC(C)CN(C)C ⇌ C=CC1CC1N(C)C + [H][H]	reverse of the opening of the three-membered ring with hydrogen	32.8	25.0
CC + CCCCCCBr ⇌ CC(C)CCCCBr + C	reverse of the exchange of groups with methane	-4.0	-2.6
CC(CCl)CCCCBr + Cl ⇌ CC(C)CCCCBr + ClCl	reverse of the chlorination of a saturated carbon	28.7	27.3
CSCOC=O + [H][H] ⇌ CSCOCO	reverse of the loss of hydrogen from the alcohol	-5.9	3.3
CSC(Cl)OCO + Cl ⇌ CSCOCO + ClCl	reverse of the chlorination of a saturated carbon	29.7	29.0
CP(C)(=O)CC(Cl)CCN + Cl ⇌ CP(C)(=O)CCCCN + ClCl	reverse of the chlorination of a saturated carbon	31.6	31.1
CCCN + CCP(C)(C)=O ⇌ CP(C)(=O)CCCCN + C	reverse of the exchange of groups with methane	-4.1	-0.2
COC(=CO)C(C)=O + O ⇌ COC(O)(CO)C(C)=O	reverse of the loss of water	-8.8	2.0
COC(O)(CO)C(C)O ⇌ COC(O)(CO)C(C)=O + [H][H]	reverse of the hydrogenation of the C=O bond	15.5	6.0
CCCF + CSC ⇌ CSCCCF + C	reverse of the exchange of groups with methane	-3.2	-1.5
CSCCC(F)Cl + Cl ⇌ CSCCCF + ClCl	reverse of the chlorination of a saturated carbon	31.5	30.8
C=CCC1COC(=O)C1 ⇌ C#CCC1COC(=O)C1 + [H][H]	reverse of the hydrogenation of the C#C bond to C=C	40.2	31.4
C#CC + CC1COC(=O)C1 ⇌ C#CCC1COC(=O)C1 + C	reverse of the exchange of groups with methane	-1.9	-0.6
CNC + O=C(O)CO ⇌ CN(C)C(=O)CO + O	reverse of the hydrolysis of the C(=O)-N bond	-8.2	-7.3
CCO + CN(C)C=O ⇌ CN(C)C(=O)CO + C	reverse of the exchange of groups with methane	-8.0	-5.9